Electron affinities of radicals (calculated, gas phase, 298.15 K, machine-learned potential, ±0.02 eV)

radical	anion	electron affinity (eV)
[O]Cc1oc(F)cc1C=O	O=Cc1cc(F)oc1C[O-]	2.876
[O]C(=O)c1cc(Cc2ccccc2)oc1C=O	O=Cc1oc(Cc2ccccc2)cc1C(=O)[O-]	4.039